# Computed torsional energies (isolated molecules, the rest relaxed at each angle, atoms numbered as in the SMILES, hydrogens last, machine-learned potential, ±0.4 kJ/mol)

## O=C1C[C@@H](c2ccc([N+](=O)[O-])cc2)N1

C7-C8-N9-O10 angle (degrees): energy (kJ/mol)
- -150: 4
- -120: 15
- -90: 23
- -60: 15
- -30: 4
- 0: 0
- 30: 4
- 60: 15
- 90: 23
- 120: 15
- 150: 4
- 180: 0

## COCC#[N+][O-]

C1-O2-C3-C4 angle (degrees): energy (kJ/mol)
- -150: 10
- -120: 13
- -90: 4
- -60: 0
- -30: 10
- 0: 18
- 30: 10
- 60: 0
- 90: 4
- 120: 13
- 150: 10
- 180: 6

## CN(C)[C@@H]1CCN=N1

C1-N2-C4-C5 angle (degrees): energy (kJ/mol)
- -150: 16
- -120: 22
- -90: 11
- -60: 7
- -30: 25
- 0: 32
- 30: 14
- 60: 0
- 90: 7
- 120: 20
- 150: 10
- 180: 1

## CC1(c2ccc(C(F)(F)F)cc2)OCCO1

C1-C2-C3-C4 angle (degrees): energy (kJ/mol)
- -150: 12
- -120: 3
- -90: 0
- -60: 3
- -30: 12
- 0: 15
- 30: 12
- 60: 3
- 90: 0
- 120: 3
- 150: 12
- 180: 15